Calculated proton affinities (gas phase, 298.15 K, machine-learned potential, ±0.5 kcal/mol)

O=C(O)c1ccc2nc(CO)[nH]c2c1

{"ion_formed": "O=C(O)c1ccc2[nH+]c(CO)[nH]c2c1", "atom": "N", "proton_affinity_kcal_per_mol": 227.0}
{"ion_formed": "OCc1nc2ccc(C(O)=[OH+])cc2[nH]1", "atom": "O", "proton_affinity_kcal_per_mol": 206.4}

NCC(=O)C(=O)CC1CCC1

{"ion_formed": "[NH3+]CC(=O)C(=O)CC1CCC1", "atom": "N", "proton_affinity_kcal_per_mol": 215.6}

O=C=CC=CCCl

{"ion_formed": "[OH+]=C=CC=CCCl", "atom": "O", "proton_affinity_kcal_per_mol": 162.5}

CC(O)(C#N)c1ccc(N)cc1

{"ion_formed": "CC(O)(C#N)c1ccc([NH3+])cc1", "atom": "N", "proton_affinity_kcal_per_mol": 206.3}
{"ion_formed": "CC(O)(C#[NH+])c1ccc(N)cc1", "atom": "N", "proton_affinity_kcal_per_mol": 195.7}

O=C(O)CC(=S)COc1ccccc1

{"ion_formed": "O=C(O)CC(=S)C[OH+]c1ccccc1", "atom": "O", "proton_affinity_kcal_per_mol": 202.0}
{"ion_formed": "OC(=[OH+])CC(=S)COc1ccccc1", "atom": "O", "proton_affinity_kcal_per_mol": 201.9}
{"ion_formed": "O=C(O)CC(=[SH+])COc1ccccc1", "atom": "S", "proton_affinity_kcal_per_mol": 201.7}

CC(C)(C)N1CC(N)CC1=O

{"ion_formed": "CC(C)(C)N1CC(N)CC1=[OH+]", "atom": "O", "proton_affinity_kcal_per_mol": 222.7}
{"ion_formed": "CC(C)(C)N1CC([NH3+])CC1=O", "atom": "N", "proton_affinity_kcal_per_mol": 216.6}